Conformers, calculated (isolated molecules, atoms numbered as in the SMILES, hydrogens last, machine-learned potential, ±0.4 kJ/mol):

COC(=O)c1cc(S(N)(=O)=O)nc(NO)n1:

| conformer | shape | energy above the lowest (kJ/mol) |
| --- | --- | --- |
| 1 | C1-O2-C3-O4 0°; O2-C3-C5-C6 -178°; C6-C7-S8-N9 -123°; C7-S8-N9-H21 -105°; N12-C13-N14-O15 165°; hydrogen bond O15-H···N16 1.96 Å | 0.0 |
| 2 | C1-O2-C3-O4 1°; O2-C3-C5-C6 -173°; C6-C7-S8-N9 -117°; C7-S8-N9-H21 -109°; N12-C13-N14-O15 17°; hydrogen bond O15-H···N12 1.98 Å | 1.0 |
| 3 | C1-O2-C3-O4 0°; O2-C3-C5-C6 0°; C6-C7-S8-N9 122°; C7-S8-N9-H21 -122°; N12-C13-N14-O15 -165°; hydrogen bond O15-H···N16 1.97 Å | 1.7 |
| 4 | C1-O2-C3-O4 0°; O2-C3-C5-C6 -178°; C6-C7-S8-N9 119°; C7-S8-N9-H21 111°; N12-C13-N14-O15 19°; hydrogen bond O15-H···N12 1.99 Å | 2.2 |
| 5 | C1-O2-C3-O4 0°; O2-C3-C5-C6 0°; C6-C7-S8-N9 118°; C7-S8-N9-H21 -118°; N12-C13-N14-O15 -17°; hydrogen bond O15-H···N12 1.98 Å | 4.2 |

N#CCNC(=O)OCCl:

| conformer | shape | energy above the lowest (kJ/mol) |
| --- | --- | --- |
| 1 | C2-C3-N4-C5 97°; C3-N4-C5-O6 10°; N4-C5-O7-C8 -171°; C5-O7-C8-Cl9 85° | 0.0 |
| 2 | C2-C3-N4-C5 91°; C3-N4-C5-O6 10°; N4-C5-O7-C8 176°; C5-O7-C8-Cl9 -86° | 1.2 |
| 3 | C2-C3-N4-C5 -73°; C3-N4-C5-O6 170°; N4-C5-O7-C8 -174°; C5-O7-C8-Cl9 87° | 6.4 |
| 4 | C2-C3-N4-C5 86°; C3-N4-C5-O6 12°; N4-C5-O7-C8 -178°; C5-O7-C8-Cl9 178° | 8.6 |

CC(=O)c1cccc2cc(O)[nH]c12:

| conformer | shape | energy above the lowest (kJ/mol) |
| --- | --- | --- |
| 1 | C1-C2-C4-C5 0°; C9-C10-O11-H21 0°; hydrogen bond N12-H···O3 2.14 Å | 0.0 |
| 2 | C1-C2-C4-C5 0°; C9-C10-O11-H21 -180°; hydrogen bond N12-H···O3 2.09 Å | 9.0 |
| 3 | C1-C2-C4-C5 -180°; C9-C10-O11-H21 0° | 27.4 |